Calculated conformers (isolated molecules, atoms numbered as in the SMILES, hydrogens last, machine-learned potential, ±0.1 kcal/mol)

NN/C(=C\COC(F)(F)F)C1CCC1

conformer	shape	energy above the lowest (kcal/mol)
1	H15-N1-N2-C3 -93°; N1-N2-C3-C4 32°; C3-C4-C5-O6 -89°; C4-C5-O6-C7 177°; C5-O6-C7-F8 58°	0.00
2	H15-N1-N2-C3 -92°; N1-N2-C3-C4 29°; C3-C4-C5-O6 -83°; C4-C5-O6-C7 -92°; C5-O6-C7-F8 175°; hydrogen bond N1-H···O6 2.29 Å	0.73
3	H15-N1-N2-C3 -92°; N1-N2-C3-C4 146°; C3-C4-C5-O6 -98°; C4-C5-O6-C7 76°; C5-O6-C7-F8 169°	0.92
4	H15-N1-N2-C3 -81°; N1-N2-C3-C4 -141°; C3-C4-C5-O6 107°; C4-C5-O6-C7 -92°; C5-O6-C7-F8 59°	1.64
5	H15-N1-N2-C3 -153°; N1-N2-C3-C4 40°; C3-C4-C5-O6 152°; C4-C5-O6-C7 179°; C5-O6-C7-F8 59°	2.16

N/N=C\C=C/c1cccs1

conformer	shape	energy above the lowest (kcal/mol)
1	H11-N1-N2-C3 163°; N2-C3-C4-C5 -160°; C4-C5-C6-C7 25°	0.00
2	H11-N1-N2-C3 -30°; N2-C3-C4-C5 -165°; C4-C5-C6-C7 29°	1.15
3	H11-N1-N2-C3 23°; N2-C3-C4-C5 50°; C4-C5-C6-C7 11°	1.20

18
N/N=C\C=C/c1cccs1 conformer 1, 0.00 kcal/mol
N -2.0006 -2.4250 -2.0302
N -1.9309 -1.0473 -1.9853
C -0.8859 -0.5374 -1.4330
C 0.2569 -1.2783 -0.9220
C 1.1563 -0.8146 -0.0303
C 1.0763 0.4360 0.7049
C -0.0153 1.1951 1.0619
C 0.3321 2.3530 1.8015
C 1.6798 2.4601 2.0059
S 2.5269 1.1536 1.3050
H -2.9540 -2.6922 -2.2096
H -1.6515 -2.8833 -1.1973
H -0.8554 0.5444 -1.4157
H 0.4361 -2.2539 -1.3583
H 2.0300 -1.4239 0.1682
H -1.0298 0.9095 0.8329
H -0.3842 3.0692 2.1724
H 2.2130 3.2352 2.5292

18
N/N=C\C=C/c1cccs1 conformer 2, 1.15 kcal/mol
N -2.3486 -1.9135 2.2659
N -2.2342 -1.6910 0.9165
C -1.1320 -1.2004 0.4635
C 0.0991 -0.9689 1.1995
C 1.1243 -0.2002 0.7776
C 1.1429 0.6495 -0.4024
C 0.1185 1.3041 -1.0470
C 0.5595 2.0672 -2.1573
C 1.9120 1.9909 -2.3419
S 2.6514 0.9977 -1.1656
H -1.4887 -2.1291 2.7540
H -3.0516 -2.6150 2.4257
H -1.1379 -0.9842 -0.5966
H 0.2467 -1.4921 2.1363
H 2.0312 -0.2010 1.3703
H -0.9052 1.2692 -0.7090
H -0.0940 2.6528 -2.7846
H 2.5065 2.4638 -3.1047

18
N/N=C\C=C/c1cccs1 conformer 3, 1.20 kcal/mol
N 1.2741 1.6139 0.5396
N 0.4995 2.4389 -0.2143
C 0.0020 1.9900 -1.3168
C 0.2474 0.7133 -1.9878
C 0.2186 -0.5504 -1.5092
C -0.1961 -1.0219 -0.2047
C -0.8464 -0.3776 0.8230
C -1.1147 -1.2273 1.9237
C -0.6627 -2.5037 1.7276
S 0.0825 -2.6788 0.2028
H 1.7082 0.8401 0.0467
H 1.9191 2.1539 1.0904
H -0.5866 2.7194 -1.8598
H 0.4521 0.8114 -3.0484
H 0.4808 -1.3325 -2.2128
H -1.1295 0.6617 0.7789
H -1.6190 -0.9081 2.8221
H -0.7294 -3.3426 2.3990

CS(=O)(=O)[C@H]1CCS[C@H]2CCCCC[C@H]12

conformer	shape	energy above the lowest (kcal/mol)
1	C1-S2-C5-C6 -79°; S2 on C5 equatorial; C10 on C9 equatorial; C14 on C15 equatorial	0.00
2	C1-S2-C5-C6 43°; S2 on C5 equatorial; C10 on C9 equatorial; C14 on C15 equatorial	0.57
3	C1-S2-C5-C6 -61°; S2 on C5 equatorial; C10 on C9 equatorial; C14 on C15 equatorial	0.87
4	C1-S2-C5-C6 37°; S2 on C5 equatorial; C10 on C9 equatorial; C14 on C15 equatorial	1.21
5	C1-S2-C5-C6 -82°; S2 on C5 equatorial; C10 on C9 equatorial; C14 on C15 equatorial	1.59

CS(=O)(=O)[C@H]1CCS[C@@H]2CCCCC[C@H]21

conformer	shape	energy above the lowest (kcal/mol)
1	C1-S2-C5-C6 141°; S2 on C5 axial; C10 on C9 equatorial; C14 on C15 equatorial	0.00
2	C1-S2-C5-C6 49°; S2 on C5 axial; C10 on C9 equatorial; C14 on C15 equatorial	0.17
3	C1-S2-C5-C6 49°; S2 on C5 axial; C10 on C9 equatorial; C14 on C15 equatorial	0.39
4	C1-S2-C5-C6 77°	2.57

C=C/C=C/O[C@H](S)C=C

conformer	shape	energy above the lowest (kcal/mol)
1	C1-C2-C3-C4 -179°; C3-C4-O5-C6 1°; C4-O5-C6-S7 -74°; O5-C6-S7-H16 -79°; O5-C6-C8-C9 3°	0.00
2	C1-C2-C3-C4 -180°; C3-C4-O5-C6 -179°; C4-O5-C6-S7 -68°; O5-C6-S7-H16 -71°; O5-C6-C8-C9 4°	0.42
3	C1-C2-C3-C4 180°; C3-C4-O5-C6 -169°; C4-O5-C6-S7 -67°; O5-C6-S7-H16 -66°; O5-C6-C8-C9 -124°	1.42
4	C1-C2-C3-C4 180°; C3-C4-O5-C6 -10°; C4-O5-C6-S7 -157°; O5-C6-S7-H16 73°; O5-C6-C8-C9 7°	1.46
5	C1-C2-C3-C4 -179°; C3-C4-O5-C6 163°; C4-O5-C6-S7 63°; O5-C6-S7-H16 56°; O5-C6-C8-C9 -117°	2.30

19
C=C/C=C/O[C@H](S)C=C conformer 1, 0.00 kcal/mol
C -3.7621 -1.2022 -0.0558
C -2.9421 -0.1468 0.0125
C -1.4937 -0.2416 0.0117
C -0.7359 0.8606 0.0974
O 0.6173 0.9590 0.0931
C 1.3585 -0.2272 -0.0439
S 1.3679 -1.2431 1.4750
C 2.7559 0.1121 -0.4490
C 3.2223 1.3511 -0.5824
H -4.8344 -1.0794 -0.0521
H -3.3734 -2.2100 -0.1150
H -3.3645 0.8503 0.0732
H -1.0616 -1.2313 -0.0460
H -1.1803 1.8423 0.1849
H 0.8960 -0.8696 -0.7980
H 2.2963 -0.5072 2.0962
H 3.3932 -0.7455 -0.6195
H 2.5914 2.2097 -0.4122
H 4.2493 1.5188 -0.8699

19
C=C/C=C/O[C@H](S)C=C conformer 2, 0.42 kcal/mol
C -0.6030 -0.0746 -4.1484
C -0.7018 0.4574 -2.9238
C -0.2033 -0.1756 -1.7202
C -0.3286 0.3982 -0.5197
O 0.1354 -0.2087 0.6070
C -0.0746 0.5000 1.8026
S 0.9054 2.0400 1.9071
C 0.2193 -0.3919 2.9632
C 0.6892 -1.6324 2.8579
H -0.9898 0.4395 -5.0149
H -0.1306 -1.0350 -4.3045
H -1.1815 1.4227 -2.8032
H 0.2866 -1.1380 -1.7998
H -0.7968 1.3663 -0.3851
H -1.1090 0.8552 1.8518
H 2.0808 1.4187 2.0605
H 0.0353 0.0557 3.9307
H 0.8777 -2.0814 1.8951
H 0.8893 -2.2163 3.7438

19
C=C/C=C/O[C@H](S)C=C conformer 3, 1.42 kcal/mol
C -1.5297 1.6844 3.6700
C -1.5622 1.2750 2.3958
C -0.4766 0.5774 1.7369
C -0.5651 0.1841 0.4621
O 0.4540 -0.4872 -0.1436
C 0.3380 -0.6308 -1.5462
S -1.0468 -1.7172 -2.0332
C 1.6461 -1.1432 -2.0426
C 2.3563 -0.5317 -2.9858
H -2.3666 2.2024 4.1130
H -0.6634 1.5066 4.2929
H -2.4481 1.4679 1.8003
H 0.4277 0.3687 2.2947
H -1.4507 0.3533 -0.1393
H 0.1021 0.3304 -2.0099
H -0.5156 -2.8300 -1.5120
H 1.9931 -2.0602 -1.5819
H 2.0120 0.3874 -3.4405
H 3.2955 -0.9372 -3.3308

19
C=C/C=C/O[C@H](S)C=C conformer 4, 1.46 kcal/mol
C 2.3809 2.5330 -0.2595
C 1.5240 1.9818 0.6085
C 0.5544 0.9608 0.2574
C -0.2731 0.4504 1.1809
O -1.2466 -0.4826 1.0153
C -1.5803 -0.8303 -0.3167
S -3.2610 -1.5027 -0.3320
C -0.6772 -1.8722 -0.9057
C 0.2557 -2.5194 -0.2143
H 3.0860 3.2882 0.0527
H 2.3909 2.2380 -1.3002
H 1.5393 2.3031 1.6443
H 0.5398 0.6122 -0.7664
H -0.2282 0.7636 2.2151
H -1.5716 0.0726 -0.9309
H -3.8799 -0.3318 -0.1402
H -0.8478 -2.0870 -1.9532
H 0.4236 -2.3072 0.8315
H 0.8710 -3.2703 -0.6865

OC/C(=C/OC(F)(F)F)C1CC1

conformer	shape	energy above the lowest (kcal/mol)
1	H13-O1-C2-C3 -58°; O1-C2-C3-C4 119°; C3-C4-O5-C6 -166°; C4-O5-C6-F7 -60°; C2-C3-C10-C11 -142°	0.00
2	H13-O1-C2-C3 -59°; O1-C2-C3-C4 115°; C3-C4-O5-C6 173°; C4-O5-C6-F7 60°; C2-C3-C10-C11 -71°	0.16
3	H13-O1-C2-C3 61°; O1-C2-C3-C4 -106°; C3-C4-O5-C6 -164°; C4-O5-C6-F7 179°; C2-C3-C10-C11 -48°	0.81
4	H13-O1-C2-C3 72°; O1-C2-C3-C4 5°; C3-C4-O5-C6 -166°; C4-O5-C6-F7 180°; C2-C3-C10-C11 -146°	0.85
5	H13-O1-C2-C3 166°; O1-C2-C3-C4 117°; C3-C4-O5-C6 173°; C4-O5-C6-F7 -60°; C2-C3-C10-C11 -70°	1.02